**Computed tautomers (gas phase, 298.15 K, ±0.7 kcal/mol)**

tautomer A	tautomer B	ΔH (A to B) (kcal/mol)	ΔG (A to B) (kcal/mol)
CC(=O)OCc1cccc(ON=O)c1	C=C(O)OCc1cccc(ON=O)c1	26.3	26.6
CC(=O)OCc1cccc(OS(=O)(=O)O)c1	C=C(O)OCc1cccc(OS(=O)(=O)O)c1	25.7	27.3